Calculated positions (nm), relaxed molecules. Atoms in the order of the SMILES, hydrogens last

atom  x (nm)   y (nm)   z (nm)
C1    -0.0462  0.2089   0.3232
N2    -0.0032  0.0957   0.2431
C3    0.0027   0.1058   0.1159
C4    -0.0340  0.2300   0.0370
C5    -0.1632  0.2144   -0.0419
C6    -0.2849  0.1710   0.0354
O7    -0.1673  0.2379   -0.1606
C8    0.0467   -0.0126  0.0381
C9    0.0788   -0.1320  0.1048
C10   0.1203   -0.2433  0.0351
C11   0.1310   -0.2390  -0.1045
O12   0.1727   -0.3536  -0.1638
C13   0.1851   -0.3520  -0.3047
C14   0.0995   -0.1220  -0.1724
C15   0.0576   -0.0099  -0.1006
H16   -0.1480  0.2402   0.2990
H17   0.0200   0.2949   0.3106
H18   -0.0441  0.1801   0.4279
H19   0.0448   0.2560   -0.0334
H20   -0.0475  0.3140   0.1052
H21   -0.3081  0.2453   0.1120
H22   -0.3693  0.1601   -0.0318
H23   -0.2649  0.0768   0.0868
H24   0.0705   -0.1345  0.2124
H25   0.1451   -0.3353  0.0859
H26   0.2579   -0.2774  -0.3370
H27   0.0890   -0.3319  -0.3524
H28   0.2196   -0.4510  -0.3328
H29   0.1065   -0.1159  -0.2799
H30   0.0331   0.0792   -0.1564

Bonds of each atom but hydrogen, with their lengths:
C1: N2 0.1452, H16 0.1092, H17 0.1093, H18 0.1086
N2: C1 0.1452, C3 0.1277
C3: N2 0.1277, C4 0.1517, C8 0.1483
C4: C3 0.1517, C5 0.1522, H19 0.1088, H20 0.1090
C5: C4 0.1522, C6 0.1506, O7 0.1211
C6: C5 0.1506, H21 0.1092, H22 0.1084, H23 0.1092
O7: C5 0.1211
C8: C3 0.1483, C9 0.1405, C15 0.1392
C9: C8 0.1405, C10 0.1377, H24 0.1079
C10: C9 0.1377, C11 0.1401, H25 0.1080
C11: C10 0.1401, O12 0.1356, C14 0.1389
O12: C11 0.1356, C13 0.1415
C13: O12 0.1415, H26 0.1091, H27 0.1092, H28 0.1085
C14: C11 0.1389, C15 0.1396, H29 0.1079
C15: C8 0.1392, C14 0.1396, H30 0.1079

Double bonds: N2=C3, C5=O7
Aromatic bonds: C8:C9, C8:C15, C9:C10, C10:C11, C11:C14, C14:C15

SMILES: C/N=C(\CC(C)=O)c1ccc(OC)cc1

atom  x (nm)   y (nm)   z (nm)
C1    -0.1118  -0.0005  -0.4265
C2    -0.1350  0.0856   -0.3276
C3    -0.1386  0.0513   -0.1821
Cl4   -0.3003  0.1037   -0.1186
C5    -0.1148  -0.0945  -0.1491
C6    -0.1124  -0.1245  0.0010
C7    -0.0901  -0.2704  0.0307
C8    -0.0687  -0.3674  -0.0580
C9    -0.0090  -0.0399  0.0725
C10   0.1277   -0.0629  0.0532
C11   0.2229   0.0162   0.1148
C12   0.1834   0.1209   0.1984
O13   0.2842   0.1928   0.2546
C14   0.2470   0.2980   0.3414
C15   0.0481   0.1451   0.2194
C16   -0.0466  0.0644   0.1559
H17   -0.0945  -0.1056  -0.4087
H18   -0.1102  0.0331   -0.5291
H19   -0.1527  0.1899   -0.3504
H20   -0.0680  0.1140   -0.1277
H21   -0.0181  -0.1220  -0.1922
H22   -0.1912  -0.1554  -0.1976
H23   -0.2101  -0.0974  0.0421
H24   -0.0909  -0.2955  0.1362
H25   -0.0532  -0.4693  -0.0256
H26   -0.0663  -0.3492  -0.1646
H27   0.1596   -0.1447  -0.0102
H28   0.3285   -0.0014  0.1003
H29   0.1904   0.2605   0.4268
H30   0.1879   0.3734   0.2891
H31   0.3397   0.3425   0.3760
H32   0.0148   0.2250   0.2837
H33   -0.1517  0.0846   0.1716

Bonds of each atom but hydrogen, with their lengths:
C1: C2 0.1332, H17 0.1080, H18 0.1080
C2: C1 0.1332, C3 0.1495, H19 0.1082
C3: C2 0.1495, Cl4 0.1815, C5 0.1514, H20 0.1090
Cl4: C3 0.1815
C5: C3 0.1514, C6 0.1531, H21 0.1094, H22 0.1091
C6: C5 0.1531, C7 0.1506, C9 0.1515, H23 0.1094
C7: C6 0.1506, C8 0.1332, H24 0.1084
C8: C7 0.1332, H25 0.1080, H26 0.1082
C9: C6 0.1515, C10 0.1400, C16 0.1387
C10: C9 0.1400, C11 0.1383, H27 0.1083
C11: C10 0.1383, C12 0.1397, H28 0.1080
C12: C11 0.1397, O13 0.1360, C15 0.1390
O13: C12 0.1360, C14 0.1414
C14: O13 0.1414, H29 0.1091, H30 0.1091, H31 0.1085
C15: C12 0.1390, C16 0.1397, H32 0.1078
C16: C9 0.1387, C15 0.1397, H33 0.1082

Double bonds: C1=C2, C7=C8
Aromatic bonds: C9:C10, C9:C16, C10:C11, C11:C12, C12:C15, C15:C16

SMILES: C=C[C@@H](Cl)C[C@@H](C=C)c1ccc(OC)cc1

atom  x (nm)   y (nm)   z (nm)
O1    -0.0203  0.1893   -0.0834
O2    -0.0822  0.0599   -0.1031
C3    -0.0751  -0.0084  0.0195
C4    0.0571   -0.0801  0.0373
F5    0.0765   -0.1717  -0.0576
F6    0.0597   -0.1423  0.1555
F7    0.1613   0.0039   0.0331
H8    0.0672   0.1738   -0.1211
H9    -0.0910  0.0593   0.1032
H10   -0.1535  -0.0839  0.0166

Bonds of each atom but hydrogen, with their lengths:
O1: O2 0.1448, H8 0.0965
O2: O1 0.1448, C3 0.1405
C3: O2 0.1405, C4 0.1514, H9 0.1088, H10 0.1089
C4: C3 0.1514, F5 0.1333, F6 0.1336, F7 0.1339
F5: C4 0.1333
F6: C4 0.1336
F7: C4 0.1339

SMILES: OOCC(F)(F)F

atom  x (nm)   y (nm)   z (nm)
O1    -0.1620  -0.0912  0.2721
C2    -0.1230  -0.0597  0.1617
C3    -0.0654  0.0755   0.1284
C4    -0.0608  0.1653   0.2511
O5    -0.1886  0.1896   0.3054
C6    0.0741   0.0593   0.0655
C7    0.0727   -0.0110  -0.0676
C8    0.1242   -0.1396  -0.0822
C9    0.1218   -0.2048  -0.2052
C10   0.0669   -0.1399  -0.3148
Cl11  0.0633   -0.2196  -0.4683
C12   0.0148   -0.0116  -0.3032
C13   0.0182   0.0518   -0.1797
H14   -0.1277  -0.1324  0.0788
H15   -0.1320  0.1204   0.0539
H16   -0.0200  0.2623   0.2230
H17   0.0060   0.1211   0.3257
H18   -0.2191  0.1054   0.3407
H19   0.1390   0.0054   0.1349
H20   0.1169   0.1590   0.0536
H21   0.1674   -0.1899  0.0033
H22   0.1620   -0.3043  -0.2161
H23   -0.0269  0.0375   -0.3898
H24   -0.0217  0.1520   -0.1710

Bonds of each atom but hydrogen, with their lengths:
O1: C2 0.1212
C2: O1 0.1212, C3 0.1507, H14 0.1104
C3: C2 0.1507, C4 0.1521, C6 0.1539, H15 0.1096
C4: C3 0.1521, O5 0.1410, H16 0.1089, H17 0.1095
O5: C4 0.1410, H18 0.0963
C6: C3 0.1539, C7 0.1505, H19 0.1092, H20 0.1091
C7: C6 0.1505, C8 0.1393, C13 0.1396
C8: C7 0.1393, C9 0.1392, H21 0.1082
C9: C8 0.1392, C10 0.1387, H22 0.1079
C10: C9 0.1387, Cl11 0.1730, C12 0.1390
Cl11: C10 0.1730
C12: C10 0.1390, C13 0.1389, H23 0.1079
C13: C7 0.1396, C12 0.1389, H24 0.1082

Double bond: O1=C2
Aromatic bonds: C7:C8, C7:C13, C8:C9, C9:C10, C10:C12, C12:C13

SMILES: O=C[C@@H](CO)Cc1ccc(Cl)cc1

atom  x (nm)   y (nm)   z (nm)
C1    0.1347   0.1706   -0.0336
O2    0.0222   0.1016   0.0172
C3    -0.0148  -0.0056  -0.0652
C4    -0.1190  -0.0831  0.0109
Br5   -0.1844  -0.2298  -0.0941
N6    -0.0599  -0.1387  0.1378
O7    -0.1270  -0.1255  0.2386
O8    0.0490   -0.1925  0.1302
H9    0.2210   0.1041   -0.0403
H10   0.1136   0.2123   -0.1325
H11   0.1563   0.2513   0.0356
H12   0.0702   -0.0710  -0.0869
H13   -0.0585  0.0287   -0.1594
H14   -0.2034  -0.0226  0.0418

Bonds of each atom but hydrogen, with their lengths:
C1: O2 0.1414, H9 0.1092, H10 0.1094, H11 0.1085
O2: C1 0.1414, C3 0.1402
C3: O2 0.1402, C4 0.1505, H12 0.1094, H13 0.1094
C4: C3 0.1505, Br5 0.1919, N6 0.1506, H14 0.1083
Br5: C4 0.1919
N6: C4 0.1506, O7 0.1218, O8 0.1217
O7: N6 0.1218
O8: N6 0.1217

Double bond: N6=O7

SMILES: COC[C@@H](Br)[N+](=O)[O-]

atom  x (nm)   y (nm)   z (nm)
C1    -0.1967  0.0502   -0.0949
C2    -0.1149  0.0555   -0.1833
C3    -0.0113  0.0560   -0.2861
C4    0.0876   -0.0584  -0.2656
C5    0.1953   -0.0602  -0.3692
C6    0.2192   -0.1657  -0.4468
O7    0.1468   -0.0367  -0.1360
C8    0.1583   -0.1446  -0.0562
O9    0.1340   -0.2574  -0.0904
C10   0.1990   -0.1031  0.0830
C11   0.0786   -0.0471  0.1549
C12   -0.0239  -0.1323  0.1971
C13   -0.1381  -0.0820  0.2567
C14   -0.1521  0.0557   0.2755
O15   -0.2686  0.0959   0.3336
C16   -0.2851  0.2348   0.3540
C17   -0.0508  0.1418   0.2349
C18   0.0633   0.0893   0.1743
H19   -0.2675  0.0451   -0.0159
H20   0.0427   0.1508   -0.2841
H21   -0.0559  0.0457   -0.3851
H22   0.0355   -0.1538  -0.2640
H23   0.2548   0.0300   -0.3783
H24   0.1613   -0.2565  -0.4363
H25   0.2971   -0.1641  -0.5215
H26   0.2374   -0.1913  0.1335
H27   0.2773   -0.0277  0.0767
H28   -0.0144  -0.2389  0.1814
H29   -0.2178  -0.1472  0.2894
H30   -0.3824  0.2470   0.4003
H31   -0.2826  0.2892   0.2593
H32   -0.2080  0.2743   0.4203
H33   -0.0594  0.2485   0.2480
H34   0.1409   0.1570   0.1411

Bonds of each atom but hydrogen, with their lengths:
C1: C2 0.1206, H19 0.1062
C2: C1 0.1206, C3 0.1459
C3: C2 0.1459, C4 0.1526, H20 0.1091, H21 0.1091
C4: C3 0.1526, C5 0.1495, O7 0.1441, H22 0.1087
C5: C4 0.1495, C6 0.1331, H23 0.1084
C6: C5 0.1331, H24 0.1082, H25 0.1079
O7: C4 0.1441, C8 0.1347
C8: O7 0.1347, O9 0.1203, C10 0.1508
O9: C8 0.1203
C10: C8 0.1508, C11 0.1510, H26 0.1086, H27 0.1089
C11: C10 0.1510, C12 0.1398, C18 0.1386
C12: C11 0.1398, C13 0.1383, H28 0.1082
C13: C12 0.1383, C14 0.1397, H29 0.1080
C14: C13 0.1397, O15 0.1362, C17 0.1390
O15: C14 0.1362, C16 0.1414
C16: O15 0.1414, H30 0.1084, H31 0.1092, H32 0.1091
C17: C14 0.1390, C18 0.1395, H33 0.1078
C18: C11 0.1386, C17 0.1395, H34 0.1082

Double bonds: C5=C6, C8=O9
Triple bond: C1#C2
Aromatic bonds: C11:C12, C11:C18, C12:C13, C13:C14, C14:C17, C17:C18

SMILES: C#CC[C@@H](C=C)OC(=O)Cc1ccc(OC)cc1

atom  x (nm)   y (nm)   z (nm)
C1    0.0387   0.2243   -0.0363
C2    -0.0313  0.1480   0.0473
C3    -0.1102  0.0280   0.0053
C4    -0.0849  -0.0952  0.0917
S5    0.0887   -0.1419  0.1110
C6    0.1396   -0.1482  -0.0594
Cl7   0.0505   -0.2680  -0.1588
H8    0.0932   0.3109   -0.0017
H9    0.0428   0.2021   -0.1423
H10   -0.0331  0.1728   0.1529
H11   -0.2171  0.0502   0.0120
H12   -0.0902  0.0051   -0.0995
H13   -0.1185  -0.0780  0.1940
H14   -0.1396  -0.1807  0.0524
H15   0.1273   -0.0522  -0.1083
H16   0.2442   -0.1771  -0.0602

Bonds of each atom but hydrogen, with their lengths:
C1: C2 0.1331, H8 0.1080, H9 0.1084
C2: C1 0.1331, C3 0.1496, H10 0.1085
C3: C2 0.1496, C4 0.1526, H11 0.1094, H12 0.1091
C4: C3 0.1526, S5 0.1808, H13 0.1090, H14 0.1088
S5: C4 0.1808, C6 0.1780
C6: S5 0.1780, Cl7 0.1794, H15 0.1084, H16 0.1085
Cl7: C6 0.1794

Double bond: C1=C2

SMILES: C=CCCSCCl

atom  x (nm)   y (nm)   z (nm)
C1    0.1351   0.0477   0.2701
C2    0.0797   0.0612   0.1639
C3    0.0119   0.0738   0.0374
O4    -0.0391  0.1760   -0.0029
C5    0.0105   -0.0505  -0.0517
O6    0.0850   -0.1429  -0.0346
C7    -0.0915  -0.0452  -0.1662
F8    -0.0772  -0.1533  -0.2439
F9    -0.2147  -0.0487  -0.1094
H10   0.1838   0.0369   0.3640
H11   -0.0834  0.0450   -0.2266

Bonds of each atom but hydrogen, with their lengths:
C1: C2 0.1205, H10 0.1063
C2: C1 0.1205, C3 0.1441
C3: C2 0.1441, O4 0.1211, C5 0.1529
O4: C3 0.1211
C5: C3 0.1529, O6 0.1199, C7 0.1534
O6: C5 0.1199
C7: C5 0.1534, F8 0.1339, F9 0.1357, H11 0.1089
F8: C7 0.1339
F9: C7 0.1357

Double bonds: C3=O4, C5=O6
Triple bond: C1#C2

SMILES: C#CC(=O)C(=O)C(F)F